Computed bonds broken and formed (isolated molecules, 298.15 K, bond dissociation enthalpies in kJ/mol, machine-learned potential, ±2 kJ/mol)

Oc1ccc(Br)cn1 + Cl (hydrogen chloride) → Oc1ccc(Br)c(Cl)n1 + [H][H] (hydrogen)
Broken: C-H in Oc1ccc(Br)cn1 459.5, Cl-H in Cl (hydrogen chloride) 431.1
Formed: C-Cl in Oc1ccc(Br)c(Cl)n1 389.4, H-H in [H][H] (hydrogen) 435.4
ΔH = 890.6 - 824.8 = 65.8 kJ/mol

Oc1ccc(Cl)cn1 + N (ammonia) → Nc1nc(O)ccc1Cl + [H][H] (hydrogen)
Broken: C-H in Oc1ccc(Cl)cn1 459.9, N-H in N (ammonia) 448.6
Formed: C-N in Nc1nc(O)ccc1Cl 455.5, H-H in [H][H] (hydrogen) 435.4
ΔH = 908.5 - 890.9 = 17.6 kJ/mol